Distorted molecules, computed positions (Å) and forces (kJ/mol/Å, ±0.9). Atoms in the order of the SMILES, hydrogens last

# N#CCCSSCOC(F)(F)F

Energy above the relaxed shape: 55.1 kJ/mol

{"atoms": ["N", "C", "C", "C", "S", "S", "C", "O", "C", "F", "F", "F", "H", "H", "H", "H", "H", "H"],
 "positions": [[1.616, 2.164, 0.686], [0.444, 1.945, 0.647], [-0.957, 1.543, 0.686], [-1.366, 0.751, 1.987], [-0.36, -0.74, 2.32], [-0.949, -1.971, 0.705], [0.374, -1.843, -0.429], [0.179, -0.712, -1.255], [1.182, -0.518, -2.145], [0.925, 0.585, -2.887], [2.394, -0.372, -1.538], [1.28, -1.524, -3.049], [-1.549, 2.401, 0.621], [-1.204, 0.937, -0.176], [-1.161, 1.406, 2.907], [-2.381, 0.457, 1.909], [1.255, -1.739, 0.058], [0.388, -2.688, -1.11]],
 "forces": [[-355.4, -51.9, -18.0], [357.5, 18.3, 31.7], [27.0, -148.8, 91.6], [213.3, 137.2, 35.2], [-47.4, -28.7, -101.8], [-46.0, 8.2, 131.7], [-174.5, -30.6, -166.2], [52.7, 126.9, -119.3], [29.4, 74.8, -85.9], [19.9, -88.8, 121.0], [-124.5, -23.7, -73.4], [14.6, 28.1, 88.6], [-99.6, 140.2, 0.7], [20.5, -18.6, -19.7], [-50.7, -91.1, -119.3], [-89.3, -8.0, 11.0], [266.5, 10.5, 156.5], [-14.1, -54.0, 35.8]]}

Bond to hydrogen, length, relaxed length, force on H away from its neighbour:
C3–H13 1.044 1.091 171.6
C3–H14 1.082 1.089 21.4
C4–H15 1.148 1.091 -156.7
C4–H16 1.060 1.087 87.0
C7–H17 1.012 1.087 308.4
C7–H18 1.085 1.091 19.4

# C/C(=C/OC(F)(F)F)CF

Energy above the relaxed shape: 437.4 kJ/mol

{"atoms": ["C", "C", "C", "O", "C", "F", "F", "F", "C", "F", "H", "H", "H", "H", "H", "H"],
 "positions": [[-0.901, 0.53, -1.803], [0.119, 0.321, -0.598], [-0.475, -0.517, 0.335], [0.336, -0.57, 1.476], [-0.066, -1.428, 2.452], [0.724, -1.482, 3.49], [-0.691, -2.614, 1.853], [-1.121, -0.865, 2.837], [1.472, 1.164, -0.725], [1.279, 2.431, -0.888], [-0.287, 0.345, -3.031], [-1.069, 1.786, -1.976], [-1.84, 0.072, -1.795], [-1.341, -1.116, 0.171], [1.842, 0.967, 0.098], [2.156, 0.886, -1.49]],
 "forces": [[446.1, 427.1, -334.3], [-344.4, -43.4, -288.1], [422.3, 293.4, -128.6], [186.1, -217.9, 7.9], [-194.7, 40.3, -291.0], [78.0, -148.0, -112.5], [295.9, 72.9, 145.6], [-446.7, 149.7, 317.8], [-452.1, -270.8, -482.2], [-113.7, 363.9, -23.3], [-177.7, 8.8, 364.1], [25.9, -338.0, 76.4], [-108.5, -84.9, 20.4], [-33.3, -13.2, 39.1], [415.1, -127.0, 781.4], [1.6, -112.9, -92.4]]}

Bond to hydrogen, length, relaxed length, force on H away from its neighbour:
C1–H11 1.385 1.092 -402.7
C1–H12 1.279 1.088 -345.7
C1–H13 1.045 1.088 134.9
C3–H14 1.066 1.079 28.5
C9–H15 0.924 1.086 889.7
C9–H16 1.063 1.092 97.0

# C=C(C)[C@@H]1NC(=O)[C@@H]1S

Energy above the relaxed shape: 86.9 kJ/mol

{"atoms": ["C", "C", "C", "C", "N", "C", "O", "C", "S", "H", "H", "H", "H", "H", "H", "H", "H", "H"],
 "positions": [[-0.068, 1.417, 1.278], [0.105, 1.041, 0.085], [1.303, 1.475, -0.767], [-0.562, -0.12, -0.678], [-1.764, -0.592, 0.03], [-1.345, -1.918, 0.121], [-1.759, -2.91, 0.679], [0.018, -1.566, -0.594], [1.567, -1.994, 0.237], [-0.855, 0.975, 1.837], [0.429, 2.188, 1.713], [0.871, 1.997, -1.699], [2.075, 0.802, -1.095], [1.803, 2.309, -0.173], [-0.786, 0.249, -1.64], [-2.645, -0.187, 0.303], [0.059, -2.012, -1.577], [1.232, -1.296, 1.357]],
 "forces": [[-241.4, -51.3, 254.7], [311.2, -331.1, -576.4], [-100.7, 376.7, 8.3], [-68.4, 139.9, 282.6], [31.2, -192.4, -29.1], [52.2, 3.9, 97.8], [1.4, 95.6, -74.2], [-64.4, -7.3, 3.3], [-83.2, 72.1, 33.5], [-62.9, -20.7, 54.7], [156.3, 189.0, 107.4], [74.3, -74.1, 107.7], [-18.9, -80.5, 21.9], [-28.6, -91.6, -86.8], [-8.6, 9.7, -133.2], [10.4, 14.8, -17.5], [7.9, -18.5, -22.1], [32.3, -34.3, -32.7]]}

Bond to hydrogen, length, relaxed length, force on H away from its neighbour:
C1–H10 1.062 1.082 84.0
C1–H11 1.015 1.080 266.1
C3–H12 1.152 1.092 -148.5
C3–H13 1.075 1.091 30.1
C3–H14 1.139 1.087 -124.8
C4–H15 1.054 1.093 126.7
N5–H16 1.007 1.007 -7.9
C8–H17 1.080 1.089 28.0
S9–H18 1.362 1.339 -52.4

# O=CCO/C=C/CF

Energy above the relaxed shape: 380.1 kJ/mol

{"atoms": ["O", "C", "C", "O", "C", "C", "C", "F", "H", "H", "H", "H", "H", "H", "H"],
 "positions": [[-3.432, -2.017, -0.68], [-2.88, -0.934, -0.804], [-1.454, -0.723, -0.404], [-0.879, 0.727, -0.763], [0.249, 0.926, -0.358], [1.259, 0.249, 0.339], [2.509, 0.635, 0.664], [2.71, 0.855, 2.227], [-3.198, -0.104, -1.249], [-0.743, -1.603, -0.755], [-1.35, -0.869, 0.799], [0.47, 2.03, -0.651], [0.947, -0.879, 0.827], [2.664, 1.696, 0.218], [3.222, 0.137, 0.387]],
 "forces": [[44.3, 148.2, -3.2], [207.0, -368.0, 116.5], [296.7, -105.3, 287.0], [-755.1, -540.5, -125.9], [862.4, 390.7, 261.9], [-747.4, -513.9, -3.9], [-305.1, 1012.4, 427.9], [-39.4, -59.0, -282.3], [-260.3, 328.7, -193.8], [-123.5, 209.1, 9.4], [-34.0, 76.3, -259.7], [37.4, -166.3, 50.5], [76.8, 292.0, -160.8], [2.3, -137.6, 90.7], [737.8, -566.8, -214.5]]}

Bond to hydrogen, length, relaxed length, force on H away from its neighbour:
C2–H9 0.994 1.103 444.5
C3–H10 1.185 1.093 -232.3
C3–H11 1.216 1.094 -268.9
C5–H12 1.163 1.081 -163.4
C6–H13 1.268 1.081 -340.5
C7–H14 1.161 1.089 -160.2
C7–H15 0.913 1.090 950.7

# CSCOC(=S)CC(C)(C)C

Energy above the relaxed shape: 220.2 kJ/mol

{"atoms": ["C", "S", "C", "O", "C", "S", "C", "C", "C", "C", "C", "H", "H", "H", "H", "H", "H", "H", "H", "H", "H", "H", "H", "H", "H", "H", "H"],
 "positions": [[0.049, -3.634, 0.745], [-1.049, -3.077, -0.602], [-2.122, -1.968, 0.144], [-1.563, -0.717, 0.607], [-1.535, 0.236, -0.448], [-2.245, 0.146, -1.938], [-0.867, 1.384, 0.16], [0.686, 1.388, -0.204], [1.277, 2.62, 0.671], [1.306, 0.068, 0.185], [0.954, 1.704, -1.604], [0.46, -2.6, 1.221], [-0.585, -3.989, 1.481], [0.815, -4.148, 0.346], [-3.016, -1.853, -0.479], [-2.51, -2.429, 1.162], [-1.29, 2.37, -0.346], [-0.998, 1.46, 1.147], [0.945, 3.518, 0.421], [2.345, 2.664, 0.463], [1.213, 2.42, 1.758], [0.965, -0.697, -0.374], [2.435, 0.141, 0.083], [1.139, -0.18, 1.294], [0.541, 2.579, -1.954], [0.535, 0.819, -2.249], [2.03, 1.612, -1.826]],
 "forces": [[-151.6, 642.5, 101.7], [118.9, -105.3, -152.3], [-175.4, -68.7, 410.0], [-60.6, 19.1, -313.9], [-109.4, -80.9, 143.0], [70.1, -21.2, 112.6], [102.2, 297.3, -572.5], [-63.8, 191.9, 305.1], [191.5, -538.6, 88.4], [262.8, 231.8, 358.4], [63.5, -420.8, -224.0], [-49.7, -233.2, -104.4], [-65.2, -158.1, 137.1], [220.5, -206.6, -98.0], [45.9, 28.3, -5.1], [66.1, 74.4, -181.9], [72.2, -186.5, 101.5], [-43.6, -8.7, 359.7], [-205.3, 361.3, -104.1], [24.1, -15.4, -4.2], [-30.8, 18.2, -52.6], [-110.8, -252.3, -188.0], [-118.0, -13.6, -5.6], [4.6, 36.4, -147.8], [-76.2, 195.5, -68.1], [42.7, 161.2, 82.6], [-24.7, 52.1, 22.2]]}

Bond to hydrogen, length, relaxed length, force on H away from its neighbour:
C1–H12 1.210 1.087 -257.2
C1–H13 1.034 1.088 191.8
C1–H14 1.005 1.088 312.6
C3–H15 1.096 1.087 -31.6
C3–H16 1.183 1.085 -207.2
C7–H17 1.186 1.089 -224.1
C7–H18 0.999 1.091 360.6
C9–H19 0.990 1.091 423.1
C9–H20 1.089 1.091 23.8
C9–H21 1.107 1.090 -53.2
C10–H22 1.007 1.091 333.6
C10–H23 1.136 1.092 -117.6
C10–H24 1.149 1.092 -151.2
C11–H25 1.029 1.091 220.0
C11–H26 1.173 1.088 -182.4
C11–H27 1.103 1.091 -32.9

# C=C(C)/C(=C\c1ccc(N)cc1)C1CC1

Energy above the relaxed shape: 44.1 kJ/mol

{"atoms": ["C", "C", "C", "C", "C", "C", "C", "C", "C", "N", "C", "C", "C", "C", "C", "H", "H", "H", "H", "H", "H", "H", "H", "H", "H", "H", "H", "H", "H", "H", "H", "H"],
 "positions": [[-1.542, 1.984, 0.405], [-1.653, 0.865, -0.29], [-2.959, 0.049, -0.229], [-0.641, 0.388, -1.204], [0.598, 0.054, -0.869], [1.137, -0.13, 0.477], [2.508, 0.116, 0.664], [3.086, -0.037, 1.899], [2.326, -0.408, 2.976], [2.904, -0.466, 4.268], [0.963, -0.683, 2.82], [0.413, -0.484, 1.56], [-1.098, 0.431, -2.678], [-0.384, -0.397, -3.738], [-1.708, -0.801, -3.291], [-0.597, 2.529, 0.294], [-2.292, 2.338, 1.042], [-3.473, -0.018, -1.198], [-3.672, 0.515, 0.477], [-2.754, -0.98, 0.077], [1.283, -0.144, -1.67], [3.119, 0.392, -0.18], [4.165, 0.179, 2.03], [2.428, -1.098, 4.905], [3.901, -0.682, 4.295], [0.378, -0.981, 3.664], [-0.682, -0.727, 1.426], [-1.536, 1.356, -2.992], [-0.283, 0.087, -4.704], [0.498, -0.914, -3.447], [-2.527, -0.68, -3.924], [-1.75, -1.699, -2.642]],
 "forces": [[187.5, 28.1, -75.1], [-224.8, -91.9, 30.7], [2.4, 47.1, 14.1], [-45.0, 42.6, -214.1], [22.8, -39.9, 27.6], [157.0, 101.7, -137.1], [-31.9, -30.0, -31.9], [150.0, 59.7, -38.7], [-36.4, -60.1, 180.5], [25.4, -40.7, 12.2], [87.0, 64.8, -65.0], [-295.1, -148.3, 136.5], [81.0, -82.1, 100.6], [63.5, 156.8, -57.9], [10.3, -146.1, 183.1], [-47.1, 3.7, 30.4], [-87.6, 45.4, 74.2], [32.2, 11.4, 13.1], [41.9, -28.9, -24.0], [-2.5, 7.3, 7.5], [32.3, -9.4, -25.9], [6.0, 8.5, -13.7], [-75.6, -19.0, -4.4], [1.5, 25.5, -28.5], [-49.9, 19.7, -25.7], [-30.6, -13.9, 24.0], [131.8, 36.7, 19.3], [-7.2, 36.4, -7.0], [-9.3, -14.6, 8.5], [26.8, -51.1, 23.9], [-109.5, 12.9, -90.8], [-6.9, 67.8, -46.4]]}

Bond to hydrogen, length, relaxed length, force on H away from its neighbour:
C1–H16 1.097 1.081 -41.8
C1–H17 1.046 1.083 123.4
C3–H18 1.099 1.090 -27.3
C3–H19 1.106 1.088 -54.5
C3–H20 1.093 1.092 -5.2
C5–H21 1.072 1.086 41.7
C7–H22 1.078 1.082 16.3
C8–H23 1.108 1.081 -77.8
N10–H24 1.016 1.005 -34.4
N10–H25 1.020 1.006 -53.6
C11–H26 1.069 1.083 39.6
C12–H27 1.130 1.080 -137.9
C13–H28 1.071 1.084 36.5
C14–H29 1.085 1.079 -14.9
C14–H30 1.063 1.080 53.6
C15–H31 1.042 1.079 142.7
C15–H32 1.109 1.081 -81.8